Conformers (computed, gas phase, atoms numbered as in the SMILES, hydrogens last, ±0.4 kJ/mol)

**NC(=O)[C@]1(CCO)SC[C@H](Cl)C[C@@H]1Nc1c[nH]c(CO)c1**

conformer: shape | relative energy (kJ/mol)
- 1: H22-N1-C2-O3 -171°; N1-C2-C4-C5 75°; C2-C4-C5-C6 42°; C4-C5-C6-O7 -172°; C5-C6-O7-H28 -171°; C2 on C4 axial; C5 on C4 equatorial; Cl11 on C10 equatorial; N14 on C13 equatorial; hydrogen bond N14-H···O3 2.13 Å | 0.0
- 2: H22-N1-C2-O3 2°; N1-C2-C4-C5 -89°; C2-C4-C5-C6 -37°; C4-C5-C6-O7 -61°; C5-C6-O7-H28 71°; C2 on C4 axial; C5 on C4 equatorial; Cl11 on C10 equatorial; N14 on C13 equatorial; hydrogen bond O7-H···O3 2.17 Å | 4.8
- 3: H22-N1-C2-O3 10°; N1-C2-C4-C5 70°; C2-C4-C5-C6 -96°; C4-C5-C6-O7 67°; C5-C6-O7-H28 -173°; C2 on C4 axial; C5 on C4 equatorial; Cl11 on C10 equatorial; N14 on C13 equatorial; hydrogen bond N1-H···O7 1.96 Å; hydrogen bond N14-H···O3 2.15 Å | 7.7
- 4: H22-N1-C2-O3 -177°; N1-C2-C4-C5 134°; C2-C4-C5-C6 -171°; C4-C5-C6-O7 -58°; C5-C6-O7-H28 -51°; hydrogen bond N14-H···O3 2.01 Å | 18.6
- 5: H22-N1-C2-O3 17°; N1-C2-C4-C5 -57°; C2-C4-C5-C6 -56°; C4-C5-C6-O7 -80°; C5-C6-O7-H28 66°; C2 on C4 equatorial; C5 on C4 axial; Cl11 on C10 axial; N14 on C13 axial | 30.4

**NC(=O)[C@]1(CCO)SC[C@@H](Cl)C[C@H]1Nc1c[nH]c(CO)c1**

- 1: H22-N1-C2-O3 6°; N1-C2-C4-C5 -73°; C2-C4-C5-C6 -57°; C4-C5-C6-O7 -80°; C5-C6-O7-H28 67°; C2 on C4 equatorial; C5 on C4 axial; Cl11 on C10 equatorial; N14 on C13 equatorial | 0.0
- 2: H22-N1-C2-O3 -168°; N1-C2-C4-C5 -92°; C2-C4-C5-C6 -178°; C4-C5-C6-O7 -79°; C5-C6-O7-H28 -176°; C2 on C4 equatorial; C5 on C4 axial; Cl11 on C10 equatorial; N14 on C13 equatorial; hydrogen bond N14-H···O7 2.14 Å | 3.5
- 3: H22-N1-C2-O3 6°; N1-C2-C4-C5 -75°; C2-C4-C5-C6 -49°; C4-C5-C6-O7 -176°; C5-C6-O7-H28 -180°; C2 on C4 equatorial; C5 on C4 axial; Cl11 on C10 equatorial; N14 on C13 equatorial | 6.5
- 4: H22-N1-C2-O3 -168°; N1-C2-C4-C5 83°; C2-C4-C5-C6 50°; C4-C5-C6-O7 165°; C5-C6-O7-H28 66°; hydrogen bond O20-H···O7 2.04 Å | 8.7
- 5: H22-N1-C2-O3 180°; N1-C2-C4-C5 82°; C2-C4-C5-C6 66°; C4-C5-C6-O7 -176°; C5-C6-O7-H28 -175° | 16.0

**NC(=O)[C@]1(CCO)SC[C@@H](Cl)C[C@@H]1Nc1c[nH]c(CO)c1**

- 1: H22-N1-C2-O3 -173°; N1-C2-C4-C5 79°; C2-C4-C5-C6 36°; C4-C5-C6-O7 -177°; C5-C6-O7-H28 -74°; C2 on C4 axial; C5 on C4 equatorial; Cl11 on C10 axial; N14 on C13 equatorial; hydrogen bond N14-H···O3 2.16 Å | 0.0
- 2: H22-N1-C2-O3 10°; N1-C2-C4-C5 88°; C2-C4-C5-C6 -40°; C4-C5-C6-O7 -63°; C5-C6-O7-H28 -168°; C2 on C4 axial; C5 on C4 equatorial; Cl11 on C10 axial; N14 on C13 equatorial; hydrogen bond N14-H···O3 2.12 Å | 4.4
- 3: H22-N1-C2-O3 -171°; N1-C2-C4-C5 72°; C2-C4-C5-C6 50°; C4-C5-C6-O7 -161°; C5-C6-O7-H28 -167°; C2 on C4 axial; C5 on C4 equatorial; Cl11 on C10 axial; N14 on C13 equatorial; hydrogen bond N14-H···O3 2.15 Å | 6.3
- 4: H22-N1-C2-O3 11°; N1-C2-C4-C5 -77°; C2-C4-C5-C6 -57°; C4-C5-C6-O7 -79°; C5-C6-O7-H28 67°; C2 on C4 equatorial; C5 on C4 axial; Cl11 on C10 equatorial; N14 on C13 axial | 6.7
- 5: H22-N1-C2-O3 11°; N1-C2-C4-C5 -79°; C2-C4-C5-C6 -47°; C4-C5-C6-O7 -172°; C5-C6-O7-H28 -179°; C2 on C4 equatorial; C5 on C4 axial; Cl11 on C10 equatorial; N14 on C13 axial | 12.4